Isomers (computed, gas phase, 298.15 K, machine-learned potential, ±0.2 kcal/mol)

C12H16OS

isomer: enthalpy above the lowest of these (kcal/mol)
- S[C@@H]1CCC[C@H](Cc2ccccc2)O1: 0.4
- S[C@@H]1CCC[C@@H](Cc2ccccc2)O1: 0.0

C5H4F3NO4

- O=C1O[C@@H]([N+](=O)[O-])C[C@H]1C(F)(F)F: 3.4
- O=C1O[C@@H]([N+](=O)[O-])C[C@@H]1C(F)(F)F: 0.0

C11H14OS

- c1csc([C@@H]2CC[C@H]([C@H]3CO3)C2)c1: 0.2
- c1csc([C@@H]2CC[C@@H]([C@@H]3CO3)C2)c1: 0.1
- c1csc([C@@H]2CC[C@@H]([C@H]3CO3)C2)c1: 0.0
- c1csc([C@@H]2CC[C@H]([C@@H]3CO3)C2)c1: 0.0

C16H23F3O2

- O=C(C[C@@H]1CCC[C@@H]2[C@H](OC(F)(F)F)[C@@H]12)C1CCCCC1: 27.5
- O=C(C[C@@H]1CCC[C@H]2[C@@H](OC(F)(F)F)[C@@H]12)C1CCCCC1: 1.5
- O=C(C[C@@H]1CCC[C@@H]2[C@@H](OC(F)(F)F)[C@H]12)C1CCCCC1: 0.5
- O=C(C[C@@H]1CCC[C@@H]2[C@H](OC(F)(F)F)[C@H]12)C1CCCCC1: 0.0

C13H23NO2

- COC(=O)[C@@H]1CCCN[C@@H]2CCC[C@H](C)[C@@H]21: 3.9
- COC(=O)[C@@H]1CCCN[C@@H]2CCC[C@@H](C)[C@@H]21: 1.8
- COC(=O)[C@@H]1CCCN[C@@H]2CCC[C@@H](C)[C@H]21: 0.7
- COC(=O)[C@@H]1CCCN[C@H]2CCC[C@@H](C)[C@@H]21: 0.0

C3H5ClF2S

- FC(F)CSCCl: 2.6
- FC(F)[C@@H](Cl)CS: 0.0